## Heats of reaction, computed (isolated molecules, 298.15 K, ±3 kJ/mol)

reaction: type; ΔH (kJ/mol); Gibbs energy of reaction (kJ/mol)
- O=C(S)C[N+](=O)[O-] + C → CC(=O)S + C[N+](=O)[O-]: exchange of groups with methane; -15; -28
- O=C(S)C[N+](=O)[O-] + C → CC[N+](=O)[O-] + O=CS: exchange of groups with methane; 8; 0
- O=C(S)C[N+](=O)[O-] + ClCl → O=C(S)C(Cl)[N+](=O)[O-] + Cl: chlorination of a saturated carbon; -91; -87
- O=C(S)C[N+](=O)[O-] + 3 [H][H] → NCC(=O)S + 2 O: reduction of the nitro group with hydrogen; -463; -450
- O=C(S)C[SiH3] + C → CC[SiH3] + O=CS: exchange of groups with methane; 47; 39
- O=C(S)C[SiH3] + C → CC(=O)S + C[SiH3]: exchange of groups with methane; 3; -5
- O=C(S)C[SiH3] + ClCl → O=C(S)C([SiH3])Cl + Cl: chlorination of a saturated carbon; -104; -101
- C#CCC(=O)SCCC + C → C#CC + CCCSC(C)=O: exchange of groups with methane; -6; -14
- C#CCC(=O)SCCC + ClCl → C#CC(Cl)C(=O)SCCC + Cl: chlorination of a saturated carbon; -95; -92
- C#CCC(=O)SCCC + ClCl → C#CCC(=O)SCCCCl + Cl: chlorination of a saturated carbon; -121; -117
- C#CCC(=O)SCCC + OO → C#CCC(=O)S(=O)CCC + O: oxidation of the sulfur atom with hydrogen peroxide; -175; -171
- C#CCC(=O)SCCC + [H][H] → C=CCC(=O)SCCC: hydrogenation of the C#C bond to C=C; -178; -141
- C#CCCC(=O)SC + OO → C#CCCC(=O)S(C)=O + O: oxidation of the sulfur atom with hydrogen peroxide; -172; -164
- C#CCCC(=O)SC + ClCl → C#CCC(Cl)C(=O)SC + Cl: chlorination of a saturated carbon; -110; -105
- C#CCCC(=O)SC + C → C#C + CCCC(=O)SC: exchange of groups with methane; 27; 29
- C#CCCC(=O)SC + C → C#CCC + CSC(C)=O: exchange of groups with methane; 9; 0
- C#CCCC(=O)SC + ClCl → C#CCCC(=O)SCCl + Cl: chlorination of a saturated carbon; -105; -101
- C#CCCC(=O)SC + [H][H] → C=CCCC(=O)SC: hydrogenation of the C#C bond to C=C; -169; -130
- C#CCCSC(C)=O + C → C#C + CCCSC(C)=O: exchange of groups with methane; 27; 27
- C#CCCSC(C)=O + OO → C#CCCS(=O)C(C)=O + O: oxidation of the sulfur atom with hydrogen peroxide; -174; -166
- C#CCCSC(C)=O + ClCl → C#CCCSC(=O)CCl + Cl: chlorination of a saturated carbon; -96; -91
- C#CCCSC(C)=O + [H][H] → C=CCCSC(C)=O: hydrogenation of the C#C bond to C=C; -169; -132
- C#CCCSC(C)=O + ClCl → C#CCC(Cl)SC(C)=O + Cl: chlorination of a saturated carbon; -108; -105
- C#CCSC(=O)CCC + C → C#CCSC=O + CCCC: exchange of groups with methane; 44; 37
- C#CCSC(=O)CCC + ClCl → C#CCSC(=O)CC(C)Cl + Cl: chlorination of a saturated carbon; -128; -125
- C#CCSC(=O)CCC + ClCl → C#CC(Cl)SC(=O)CCC + Cl: chlorination of a saturated carbon; -101; -97
- C#CCSC(=O)CCC + C → C#CC + CCCC(=O)SC: exchange of groups with methane; -2; -8
- C#CCSC(=O)CCC + OO → C#CCS(=O)C(=O)CCC + O: oxidation of the sulfur atom with hydrogen peroxide; -178; -172
- C#CCSC(=O)CCC + [H][H] → C=CCSC(=O)CCC: hydrogenation of the C#C bond to C=C; -179; -141